Computed reaction thermochemistry (isolated molecules, 298.15 K, from a machine-learned potential, ±0.6 kcal/mol)

reaction: type, ΔH (kcal/mol), Gibbs energy of reaction (kcal/mol)
CC(=O)OC(N)CCCl + ClCl → CC(=O)OC(N)C(Cl)CCl + Cl: chlorination of a saturated carbon, -27.8, -27.1
CC(=O)OC(N)CCCl + ClCl → CC(=O)OC(N)(Cl)CCCl + Cl: chlorination of a saturated carbon, -28.5, -27.8
CC(=O)OC(N)CCCl + C → CC + NC(CCCl)OC=O: exchange of groups with methane, 11.7, 11.3
CC(=O)OC(N)CCCl + O → CC(=O)O + NC(O)CCCl: hydrolysis of the C(=O)-O bond, 4.3, 2.6
CC(=O)OC(N)CCCl + C → CC(=O)OCN + CCCCl: exchange of groups with methane, 8.2, 5.3
CC(=O)OC(N)CCCl → C=CC(N)OC(C)=O + Cl: loss of hydrogen chloride, 16.3, 5.7
CC(=O)OC(N)CCCl + O → CC(=O)OC(N)CCO + Cl: exchange of chlorine for hydroxyl, 5.3, 6.1